# Reaction enthalpies from bond strengths (computed, isolated molecules, 298.15 K, bond dissociation enthalpies in kcal/mol, from a machine-learned potential, ±0.5 kcal/mol)

NC(=O)CP(=O)(O)O + CCl (chloromethane) -> CP(=O)(O)O (methylphosphonic acid) + NC(=O)CCl; broken P-C in NC(=O)CP(=O)(O)O 92.0, C-Cl in CCl (chloromethane) 83.6; formed P-C in CP(=O)(O)O (methylphosphonic acid) 94.4, C-Cl in NC(=O)CCl 80.2; ΔH 175.6 - 174.6 = 1.0 kcal/mol